# Proton affinities, calculated (isolated molecules, 298.15 K, ±2 kJ/mol)

## CS(=O)C1CC1F

ion formed	atom	proton affinity (kJ/mol)
CS(=[OH+])C1CC1F	O	878

## CN=C(C)Oc1ccccc1

ion formed	atom	proton affinity (kJ/mol)
C[NH+]=C(C)Oc1ccccc1	N	981